Conformers of C#CCOC(=O)OCC(F)(F)F, calculated (isolated molecules, atoms numbered as in the SMILES, hydrogens last, machine-learned potential, ±0.004 eV):

conformer,shape,energy above the lowest (eV)
1,C2-C3-O4-C5 -80°; C3-O4-C5-O6 -3°; O4-C5-O7-C8 176°; C5-O7-C8-C9 -101°; O7-C8-C9-F10 -62°,0.000
2,C2-C3-O4-C5 -79°; C3-O4-C5-O6 -4°; O4-C5-O7-C8 179°; C5-O7-C8-C9 178°; O7-C8-C9-F10 -61°,0.006
3,C2-C3-O4-C5 79°; C3-O4-C5-O6 4°; O4-C5-O7-C8 178°; C5-O7-C8-C9 -103°; O7-C8-C9-F10 60°,0.007
4,C2-C3-O4-C5 176°; C3-O4-C5-O6 0°; O4-C5-O7-C8 -178°; C5-O7-C8-C9 101°; O7-C8-C9-F10 61°,0.012
5,C2-C3-O4-C5 -180°; C3-O4-C5-O6 0°; O4-C5-O7-C8 -180°; C5-O7-C8-C9 -180°; O7-C8-C9-F10 -60°,0.017